# Reaction enthalpies from bond strengths (computed, isolated molecules, 298.15 K, bond dissociation enthalpies in kJ/mol, machine-learned potential, ±2 kJ/mol)

CC(C)(C)c1cccnc1F + water (O) -> CC(C)(C)c1cccnc1O + hydrogen fluoride (F)
Broken: C-F in CC(C)(C)c1cccnc1F 520, O-H in water (O) 496
Formed: C-O in CC(C)(C)c1cccnc1O 471, F-H in hydrogen fluoride (F) 570
ΔH = 1016 - 1041 = -25 kJ/mol

CC(C)(C)c1cccnc1S(C)(=O)=O + hydrogen sulfide (S) -> CS(=O)(=O)c1ncccc1S + isobutane (CC(C)C)
Broken: C-C in CC(C)(C)c1cccnc1S(C)(=O)=O 399, S-H in hydrogen sulfide (S) 380
Formed: C-S in CS(=O)(=O)c1ncccc1S 376, C-H in isobutane (CC(C)C) 405
ΔH = 779 - 781 = -2 kJ/mol